Conformers, computed (gas phase, atoms numbered as in the SMILES, hydrogens last, machine-learned potential, ±0.004 eV)

C=Cc1cc2cccc(C3CC3)c2[nH]1

conformer,shape,energy above the lowest (eV)
1,C1-C2-C3-C4 179°; C8-C9-C10-C11 114°,0.000
2,C1-C2-C3-C4 0°; C8-C9-C10-C11 116°,0.068
3,C1-C2-C3-C4 -180°; C8-C9-C10-C11 145°,0.075
4,C1-C2-C3-C4 1°; C8-C9-C10-C11 -144°,0.142

C=Cc1cc2cccc(C=O)c2[nH]1

conformer,shape,energy above the lowest (eV)
1,C1-C2-C3-C4 -180°; C8-C9-C10-O11 180°; hydrogen bond N13-H···O11 2.22 Å,0.000
2,C1-C2-C3-C4 -1°; C8-C9-C10-O11 180°; hydrogen bond N13-H···O11 2.23 Å,0.063
3,C1-C2-C3-C4 -180°; C8-C9-C10-O11 -1°,0.284
4,C1-C2-C3-C4 0°; C8-C9-C10-O11 0°,0.348

C=Cc1cc2cccc(CC)c2[nH]1

conformer,shape,energy above the lowest (eV)
1,C1-C2-C3-C4 -180°; C8-C9-C10-C11 103°,0.000
2,C1-C2-C3-C4 178°; C8-C9-C10-C11 1°,0.017
3,C1-C2-C3-C4 0°; C8-C9-C10-C11 102°,0.067

C=Cc1cc2cccc(Cc3ccccc3)c2[nH]1

conformer,shape,energy above the lowest (eV)
1,C1-C2-C3-C4 179°; C8-C9-C10-C11 132°; C9-C10-C11-C12 128°,0.000
2,C1-C2-C3-C4 1°; C8-C9-C10-C11 -132°; C9-C10-C11-C12 -130°,0.073
3,C1-C2-C3-C4 -5°; C8-C9-C10-C11 128°; C9-C10-C11-C12 128°,0.073
4,C1-C2-C3-C4 179°; C8-C9-C10-C11 0°; C9-C10-C11-C12 -94°,0.099

C=Cc1cc2cccc(N)c2[nH]1

conformer,shape,energy above the lowest (eV)
1,C1-C2-C3-C4 -175°; C8-C9-N10-H20 8°,0.000
2,C1-C2-C3-C4 1°; C8-C9-N10-H20 -130°,0.067

C=Cc1cc2cccc(O)c2[nH]1

conformer,shape,energy above the lowest (eV)
1,C1-C2-C3-C4 -180°; C8-C9-O10-H20 1°,0.000
2,C1-C2-C3-C4 0°; C8-C9-O10-H20 0°,0.060
3,C1-C2-C3-C4 175°; C8-C9-O10-H20 -142°,0.136
4,C1-C2-C3-C4 -3°; C8-C9-O10-H20 -139°,0.204